## Interaction energies, computed (isolated molecules, molecules kept rigid in the shapes that they have in contact, zero with the same shapes far apart, ±0.004 eV)

### C=CCC1C=C1 and C#C (acetylene), C···C

| distance (Å) | interaction energy (eV) |
| --- | --- |
| 3.10 | -0.078 |
| 3.30 | -0.112 |
| 3.50 | -0.121 |
| 3.70 | -0.116 |
| 3.90 | -0.105 |
| 4.20 | -0.086 |
| 4.50 | -0.067 |
| 5.00 | -0.042 |
| 5.50 | -0.026 |
| 6.50 | -0.009 |
| 7.50 | -0.004 |
| 9.50 | -0.001 |

### C=NC(=O)C[SiH3] and NC=O (formamide), N···H

| distance (Å) | interaction energy (eV) |
| --- | --- |
| 1.66 | -0.138 |
| 1.86 | -0.321 |
| 2.06 | -0.361 |
| 2.26 | -0.339 |
| 2.46 | -0.293 |
| 2.76 | -0.221 |
| 3.06 | -0.162 |
| 3.56 | -0.096 |
| 4.06 | -0.059 |
| 5.06 | -0.026 |
| 6.06 | -0.013 |
| 8.06 | -0.005 |

### [SiH3]CC=S and C#N (hydrogen cyanide), S···H

| distance (Å) | interaction energy (eV) |
| --- | --- |
| 2.17 | -0.094 |
| 2.37 | -0.177 |
| 2.57 | -0.196 |
| 2.77 | -0.185 |
| 2.97 | -0.164 |
| 3.27 | -0.129 |
| 3.57 | -0.098 |
| 4.07 | -0.063 |
| 4.57 | -0.041 |
| 5.57 | -0.019 |
| 6.57 | -0.010 |
| 8.57 | -0.004 |